# Computed bond dissociation enthalpies (isolated molecules, 298.15 K, from a machine-learned potential, ±0.5 kcal/mol)

## N#CC1CCOCC1

bond  radicals formed                       bond dissociation enthalpy (kcal/mol)
C-C   [C]#N + [CH]1CCOCC1                   119.7
C-H   N#CC1[CH]COCC1 + hydrogen atom ([H])  101.9
C-H   N#CC1C[CH]OCC1 + hydrogen atom ([H])  96.3
C-H   N#C[C]1CCOCC1 + hydrogen atom ([H])   90.5

## O=C(O)C1CCOCC1

bond  radicals formed                          bond dissociation enthalpy (kcal/mol)
O-H   [O]C(=O)C1CCOCC1 + hydrogen atom ([H])   109.5
C-O   O=[C]C1CCOCC1 + hydroxyl radical ([OH])  109.3
C-H   O=C(O)C1[CH]COCC1 + hydrogen atom ([H])  101.2
C-H   O=C(O)C1C[CH]OCC1 + hydrogen atom ([H])  96.1
C-C   O=[C]O + [CH]1CCOCC1                     91.7
C-H   O=C(O)[C]1CCOCC1 + hydrogen atom ([H])   90.6

## OCC1CCOCC1

bond  radicals formed                          bond dissociation enthalpy (kcal/mol)
O-H   [O]CC1CCOCC1 + hydrogen atom ([H])       104.8
C-H   OCC1[CH]COCC1 + hydrogen atom ([H])      100.6
C-H   OC[C]1CCOCC1 + hydrogen atom ([H])       97.8
C-H   OCC1C[CH]OCC1 + hydrogen atom ([H])      96.1
C-H   O[CH]C1CCOCC1 + hydrogen atom ([H])      95.3
C-O   hydroxyl radical ([OH]) + [CH2]C1CCOCC1  94.3
C-C   [CH2]O + [CH]1CCOCC1                     86.1

## C=C(C)C1=NCCO1

bond  radicals formed                           bond dissociation enthalpy (kcal/mol)
C-C   C=[C]C + [C]1=NCCO1                       116.9
C-H   [CH]=C(C)C1=NCCO1 + hydrogen atom ([H])   113.0
C-C   C=[C]C1=NCCO1 + methyl radical ([CH3])    102.5
C-H   C=C(C)C1=NC[CH]O1 + hydrogen atom ([H])   94.9
C-H   [CH2]C(=C)C1=NCCO1 + hydrogen atom ([H])  87.8
C-H   C=C(C)C1=N[CH]CO1 + hydrogen atom ([H])   81.5

## CC(=O)C1=NCCO1

bond  radicals formed                           bond dissociation enthalpy (kcal/mol)
C-C   acetyl radical (C[C]=O) + [C]1=NCCO1      96.9
C-H   [CH2]C(=O)C1=NCCO1 + hydrogen atom ([H])  95.4
C-H   CC(=O)C1=NC[CH]O1 + hydrogen atom ([H])   95.3
C-C   methyl radical ([CH3]) + O=[C]C1=NCCO1    89.3
C-H   CC(=O)C1=N[CH]CO1 + hydrogen atom ([H])   82.3

## CC(=O)CC1=NCCO1

bond  radicals formed                            bond dissociation enthalpy (kcal/mol)
C-C   [CH2]C(C)=O + [C]1=NCCO1                   101.8
C-H   [CH2]C(=O)CC1=NCCO1 + hydrogen atom ([H])  96.3
C-H   CC(=O)CC1=NC[CH]O1 + hydrogen atom ([H])   95.3
C-H   CC(=O)[CH]C1=NCCO1 + hydrogen atom ([H])   88.9
C-H   CC(=O)CC1=N[CH]CO1 + hydrogen atom ([H])   87.4
C-C   methyl radical ([CH3]) + O=[C]CC1=NCCO1    85.4
C-C   acetyl radical (C[C]=O) + [CH2]C1=NCCO1    74.8